# Electron affinities of radicals, calculated (isolated molecules, 298.15 K, machine-learned potential, ±2 kJ/mol)

| radical | anion | electron affinity (kJ/mol) |
| --- | --- | --- |
| CCc1cccc([NH])n1 | CCc1cccc([NH-])n1 | 192.5 |
| CCc1cccc(C[O])n1 | CCc1cccc(C[O-])n1 | 207.3 |
| [CH2]C(=O)Oc1cccc(CC)n1 | [CH2-]C(=O)Oc1cccc(CC)n1 | 218.7 |
| CCc1cccc([O])n1 | CCc1cccc([O-])n1 | 258.1 |